## Computed enthalpies of homolysis (gas phase, 298.15 K, ±0.5 kcal/mol)

### N#CC1CCSCC1

bond	radicals formed	enthalpy of homolysis (kcal/mol)
C-C	[C]#N + [CH]1CCSCC1	119.5
C-H	N#C[C]1CCSCC1 + hydrogen atom, [H]	90.3
C-H	N#CC1[CH]CSCC1 + hydrogen atom, [H]	99.3
C-H	N#CC1C[CH]SCC1 + hydrogen atom, [H]	93.4

### C=C(C#CC)C1CC1

bond	radicals formed	enthalpy of homolysis (kcal/mol)
C-C	C=[C]C1CC1 + [C]#CC	133.4
C-C	[C]#CC(=C)C1CC1 + methyl radical, [CH3]	123.3
C-C	C=[C]C#CC + [CH]1CC1	99.8
C-H	[CH]=C(C#CC)C1CC1 + hydrogen atom, [H]	111.3
C-H	[CH2]C#CC(=C)C1CC1 + hydrogen atom, [H]	88.0
C-H	C=C(C#CC)[C]1CC1 + hydrogen atom, [H]	96.3
C-H	C=C(C#CC)C1[CH]C1 + hydrogen atom, [H]	108.6